Conformers, calculated (gas phase, atoms numbered as in the SMILES, hydrogens last, from a machine-learned potential, ±0.004 eV)

COC(=O)CC(=O)OC(=O)CC(F)F:

conformer  shape                                                                                        ΔE (eV)
1          C1-O2-C3-O4 0°; O2-C3-C5-C6 -178°; C3-C5-C6-O7 -102°; C5-C6-O8-C9 -159°; C6-O8-C9-O10 -144°  0.000
2          C1-O2-C3-O4 -1°; O2-C3-C5-C6 -15°; C3-C5-C6-O7 107°; C5-C6-O8-C9 160°; C6-O8-C9-O10 146°     0.030
3          C1-O2-C3-O4 2°; O2-C3-C5-C6 80°; C3-C5-C6-O7 -137°; C5-C6-O8-C9 58°; C6-O8-C9-O10 13°        0.034
4          C1-O2-C3-O4 -4°; O2-C3-C5-C6 -91°; C3-C5-C6-O7 19°; C5-C6-O8-C9 -41°; C6-O8-C9-O10 -9°       0.094
5          C1-O2-C3-O4 0°; O2-C3-C5-C6 171°; C3-C5-C6-O7 -132°; C5-C6-O8-C9 25°; C6-O8-C9-O10 24°       0.111

COC(=O)CC(=O)OC(=O)CC=O:

conformer  shape                                                                                     ΔE (eV)
1          C1-O2-C3-O4 1°; O2-C3-C5-C6 -175°; C3-C5-C6-O7 133°; C5-C6-O8-C9 -24°; C6-O8-C9-O10 -25°  0.000
2          C1-O2-C3-O4 0°; O2-C3-C5-C6 176°; C3-C5-C6-O7 103°; C5-C6-O8-C9 160°; C6-O8-C9-O10 142°   0.013
3          C1-O2-C3-O4 0°; O2-C3-C5-C6 -179°; C3-C5-C6-O7 129°; C5-C6-O8-C9 -22°; C6-O8-C9-O10 -18°  0.036
4          C1-O2-C3-O4 -4°; O2-C3-C5-C6 -64°; C3-C5-C6-O7 106°; C5-C6-O8-C9 166°; C6-O8-C9-O10 159°  0.046
5          C1-O2-C3-O4 -3°; O2-C3-C5-C6 -69°; C3-C5-C6-O7 -21°; C5-C6-O8-C9 40°; C6-O8-C9-O10 20°    0.053

COC(=O)CC(=O)OC(=O)CCO:

conformer  shape                                                                                                                       ΔE (eV)
1          C1-O2-C3-O4 -1°; O2-C3-C5-C6 153°; C3-C5-C6-O7 -129°; C5-C6-O8-C9 31°; C6-O8-C9-O10 24°; hydrogen bond O13-H···O10 2.23 Å   0.000
2          C1-O2-C3-O4 -1°; O2-C3-C5-C6 175°; C3-C5-C6-O7 -133°; C5-C6-O8-C9 25°; C6-O8-C9-O10 24°; hydrogen bond O13-H···O10 2.23 Å   0.001
3          C1-O2-C3-O4 -1°; O2-C3-C5-C6 -17°; C3-C5-C6-O7 135°; C5-C6-O8-C9 -18°; C6-O8-C9-O10 -24°; hydrogen bond O13-H···O10 2.24 Å  0.037
4          C1-O2-C3-O4 3°; O2-C3-C5-C6 84°; C3-C5-C6-O7 -5°; C5-C6-O8-C9 152°; C6-O8-C9-O10 -27°; hydrogen bond O13-H···O10 2.26 Å     0.086
5          C1-O2-C3-O4 4°; O2-C3-C5-C6 79°; C3-C5-C6-O7 -1°; C5-C6-O8-C9 75°; C6-O8-C9-O10 -1°; hydrogen bond O13-H···O10 2.21 Å       0.108

COC(=O)CC(=O)OC(=O)CP(C)C:

conformer  shape                                                                                     ΔE (eV)
1          C1-O2-C3-O4 -1°; O2-C3-C5-C6 163°; C3-C5-C6-O7 112°; C5-C6-O8-C9 -163°; C6-O8-C9-O10 35°  0.000
2          C1-O2-C3-O4 4°; O2-C3-C5-C6 85°; C3-C5-C6-O7 -4°; C5-C6-O8-C9 153°; C6-O8-C9-O10 -30°     0.023
3          C1-O2-C3-O4 0°; O2-C3-C5-C6 174°; C3-C5-C6-O7 97°; C5-C6-O8-C9 161°; C6-O8-C9-O10 123°    0.034
4          C1-O2-C3-O4 0°; O2-C3-C5-C6 179°; C3-C5-C6-O7 99°; C5-C6-O8-C9 160°; C6-O8-C9-O10 144°    0.060

COC(=O)CC(=O)OC(=O)CSC:

conformer  shape                                                                                       ΔE (eV)
1          C1-O2-C3-O4 -1°; O2-C3-C5-C6 -170°; C3-C5-C6-O7 -123°; C5-C6-O8-C9 7°; C6-O8-C9-O10 9°      0.000
2          C1-O2-C3-O4 2°; O2-C3-C5-C6 49°; C3-C5-C6-O7 -129°; C5-C6-O8-C9 -169°; C6-O8-C9-O10 53°     0.022
3          C1-O2-C3-O4 -2°; O2-C3-C5-C6 -53°; C3-C5-C6-O7 124°; C5-C6-O8-C9 -169°; C6-O8-C9-O10 51°    0.022
4          C1-O2-C3-O4 0°; O2-C3-C5-C6 180°; C3-C5-C6-O7 -103°; C5-C6-O8-C9 -160°; C6-O8-C9-O10 -142°  0.047
5          C1-O2-C3-O4 4°; O2-C3-C5-C6 78°; C3-C5-C6-O7 4°; C5-C6-O8-C9 -149°; C6-O8-C9-O10 20°        0.083

COCC(=O)OC(=O)CBr:

conformer  shape                                                                                       ΔE (eV)
1          C1-O2-C3-C4 76°; O2-C3-C4-O5 -2°; C3-C4-O6-C7 161°; C4-O6-C7-O8 147°; O6-C7-C9-Br10 -47°    0.000
2          C1-O2-C3-C4 74°; O2-C3-C4-O5 4°; C3-C4-O6-C7 -162°; C4-O6-C7-O8 -145°; O6-C7-C9-Br10 48°    0.013
3          C1-O2-C3-C4 157°; O2-C3-C4-O5 149°; C3-C4-O6-C7 -38°; C4-O6-C7-O8 -31°; O6-C7-C9-Br10 176°  0.014
4          C1-O2-C3-C4 -153°; O2-C3-C4-O5 -151°; C3-C4-O6-C7 44°; C4-O6-C7-O8 19°; O6-C7-C9-Br10 81°   0.025
5          C1-O2-C3-C4 163°; O2-C3-C4-O5 151°; C3-C4-O6-C7 -44°; C4-O6-C7-O8 -23°; O6-C7-C9-Br10 73°   0.045

17
COCC(=O)OC(=O)CBr conformer 1, 0.000 eV
C 2.120 0.460 -1.669
O 2.276 -0.638 -0.786
C 1.545 -0.491 0.386
C 0.068 -0.754 0.199
O -0.493 -1.031 -0.817
O -0.556 -0.667 1.421
C -1.922 -0.484 1.509
O -2.514 -0.979 2.415
C -2.579 0.410 0.489
Br -1.614 2.074 0.263
H 2.755 0.260 -2.527
H 1.086 0.562 -1.999
H 2.443 1.386 -1.187
H 1.920 -1.205 1.118
H 1.643 0.513 0.819
H -3.571 0.651 0.849
H -2.608 -0.069 -0.482

17
COCC(=O)OC(=O)CBr conformer 2, 0.013 eV
C 0.266 -2.300 1.914
O 1.255 -1.380 1.487
C 1.090 -0.991 0.165
C -0.060 -0.028 -0.036
O -0.752 0.456 0.806
O -0.220 0.193 -1.383
C -0.928 1.290 -1.841
O -1.581 1.181 -2.830
C -0.761 2.591 -1.100
Br 1.106 2.993 -0.782
H -0.728 -1.850 1.900
H 0.273 -3.192 1.280
H 0.518 -2.581 2.931
H 1.994 -0.469 -0.152
H 0.941 -1.841 -0.510
H -1.168 3.380 -1.718
H -1.243 2.549 -0.130

17
COCC(=O)OC(=O)CBr conformer 3, 0.014 eV
C 2.140 -0.365 0.236
O 1.081 0.439 -0.252
C 0.623 0.001 -1.505
C -0.797 0.475 -1.723
O -1.267 0.740 -2.782
O -1.540 0.668 -0.569
C -1.375 -0.225 0.461
O -1.094 -1.372 0.300
C -1.668 0.490 1.750
Br -1.586 -0.677 3.269
H 2.993 -0.347 -0.446
H 2.437 0.049 1.194
H 1.803 -1.396 0.371
H 0.618 -1.091 -1.568
H 1.224 0.402 -2.323
H -2.659 0.931 1.706
H -0.933 1.278 1.881

17
COCC(=O)OC(=O)CBr conformer 4, 0.025 eV
C -0.986 1.965 0.438
O -0.764 0.904 -0.471
C -1.620 -0.179 -0.249
C -0.974 -1.458 -0.732
O -1.568 -2.403 -1.138
O 0.418 -1.470 -0.752
C 1.094 -0.964 0.314
O 0.614 -0.799 1.398
C 2.536 -0.730 -0.031
Br 2.708 0.943 -0.990
H -1.998 2.365 0.340
H -0.825 1.626 1.464
H -0.267 2.741 0.194
H -1.837 -0.311 0.815
H -2.563 -0.078 -0.791
H 3.118 -0.644 0.877
H 2.914 -1.507 -0.686